**Conformers of C=C(C)CN(C)/C=C/c1ccc(F)cc1, computed (gas phase, atoms numbered as in the SMILES, hydrogens last, ±0.4 kJ/mol)**

{"conformer": "1", "shape": "C1-C2-C4-N5 120°; C2-C4-N5-C6 -61°; C4-N5-C7-C8 -153°; C7-C8-C9-C10 -158°", "delta_e_kj_per_mol": 0.00}
{"conformer": "2", "shape": "C1-C2-C4-N5 -118°; C2-C4-N5-C6 61°; C4-N5-C7-C8 155°; C7-C8-C9-C10 -171°", "delta_e_kj_per_mol": 1.15}
{"conformer": "3", "shape": "C1-C2-C4-N5 -10°; C2-C4-N5-C6 -75°; C4-N5-C7-C8 -159°; C7-C8-C9-C10 19°", "delta_e_kj_per_mol": 2.47}
{"conformer": "4", "shape": "C1-C2-C4-N5 -8°; C2-C4-N5-C6 -76°; C4-N5-C7-C8 -161°; C7-C8-C9-C10 -21°", "delta_e_kj_per_mol": 3.38}
{"conformer": "5", "shape": "C1-C2-C4-N5 -126°; C2-C4-N5-C6 -94°; C4-N5-C7-C8 -159°; C7-C8-C9-C10 179°", "delta_e_kj_per_mol": 6.22}